Conformers (calculated, gas phase, atoms numbered as in the SMILES, hydrogens last, ±0.4 kJ/mol)

c1cnc(Cc2c(NCN3CCCC3)ccc3ccnnc23)cn1:

conformer	shape	energy above the lowest (kJ/mol)
1	N3-C4-C5-C6 90°; C4-C5-C6-C7 -81°; C6-C7-N8-C9 167°; C7-N8-C9-N10 79°; N8-C9-N10-C11 65°; hydrogen bond N8-H···N3 2.10 Å	0.0
2	N3-C4-C5-C6 -99°; C4-C5-C6-C7 74°; C6-C7-N8-C9 -149°; C7-N8-C9-N10 88°; N8-C9-N10-C11 -67°; hydrogen bond N8-H···N3 2.13 Å	5.6
3	N3-C4-C5-C6 -90°; C4-C5-C6-C7 80°; C6-C7-N8-C9 -177°; C7-N8-C9-N10 -99°; N8-C9-N10-C11 60°; hydrogen bond N8-H···N3 2.09 Å	5.8
4	N3-C4-C5-C6 -84°; C4-C5-C6-C7 83°; C6-C7-N8-C9 -173°; C7-N8-C9-N10 178°; N8-C9-N10-C11 76°; hydrogen bond N8-H···N3 2.10 Å	16.3

O=[N+]([O-])[C@H]1CCC[C@H]([N+](=O)[O-])N1:

conformer	shape	energy above the lowest (kJ/mol)
1	O1-N2-C4-C5 59°; C7-C8-N9-O10 -154°; N2 on C4 axial; N9 on C8 equatorial	0.0
2	O1-N2-C4-C5 -97°; C7-C8-N9-O10 -98°; N2 on C4 axial; N9 on C8 equatorial	16.5
3	O1-N2-C4-C5 -141°; C7-C8-N9-O10 68°	23.6